Calculated enthalpies of homolysis (gas phase, 298.15 K, ±0.5 kcal/mol):

**NC(=O)C=CC[N+](=O)[O-]**

{"bond": "C-N", "radicals_formed": "amino radical, [NH2] + O=[C]C=CC[N+](=O)[O-]", "enthalpy_of_homolysis_kcal_per_mol": 99.9}
{"bond": "C-C", "radicals_formed": "N[C]=O + [CH]=CC[N+](=O)[O-]", "enthalpy_of_homolysis_kcal_per_mol": 99.7}
{"bond": "C-C", "radicals_formed": "[CH]=CC(N)=O + [CH2][N+](=O)[O-]", "enthalpy_of_homolysis_kcal_per_mol": 100.5}
{"bond": "N-H", "radicals_formed": "[NH]C(=O)C=CC[N+](=O)[O-] + hydrogen atom, [H]", "enthalpy_of_homolysis_kcal_per_mol": 113.1}
{"bond": "C-H", "radicals_formed": "NC(=O)[C]=CC[N+](=O)[O-] + hydrogen atom, [H]", "enthalpy_of_homolysis_kcal_per_mol": 110.5}
{"bond": "C-H", "radicals_formed": "NC(=O)C=[C]C[N+](=O)[O-] + hydrogen atom, [H]", "enthalpy_of_homolysis_kcal_per_mol": 110.1}
{"bond": "C-H", "radicals_formed": "NC(=O)C=C[CH][N+](=O)[O-] + hydrogen atom, [H]", "enthalpy_of_homolysis_kcal_per_mol": 83.7}
{"bond": "C-N", "radicals_formed": "[CH2]C=CC(N)=O + O=[N+][O-]", "enthalpy_of_homolysis_kcal_per_mol": 43.5}

**CN(C)c1cc(F)[nH]n1**

{"bond": "C-N", "radicals_formed": "methyl radical, [CH3] + C[N]c1cc(F)[nH]n1", "enthalpy_of_homolysis_kcal_per_mol": 71.8}
{"bond": "C-N", "radicals_formed": "C[N]C + Fc1c[c]n[nH]1", "enthalpy_of_homolysis_kcal_per_mol": 101.8}
{"bond": "C-F", "radicals_formed": "CN(C)c1c[c][nH]n1 + fluorine atom, [F]", "enthalpy_of_homolysis_kcal_per_mol": 128.2}
{"bond": "C-H", "radicals_formed": "[CH2]N(C)c1cc(F)[nH]n1 + hydrogen atom, [H]", "enthalpy_of_homolysis_kcal_per_mol": 91.5}
{"bond": "C-H", "radicals_formed": "CN(C)c1[c]c(F)[nH]n1 + hydrogen atom, [H]", "enthalpy_of_homolysis_kcal_per_mol": 121.2}
{"bond": "N-H", "radicals_formed": "CN(C)C1=N[N]C(F)=C1 + hydrogen atom, [H]", "enthalpy_of_homolysis_kcal_per_mol": 85.2}

**CCC(C)(C)C=O**

{"bond": "C-C", "radicals_formed": "methyl radical, [CH3] + [CH2]C(C)(C)C=O", "enthalpy_of_homolysis_kcal_per_mol": 89.1}
{"bond": "C-C", "radicals_formed": "ethyl radical, [CH2]C + C[C](C)C=O", "enthalpy_of_homolysis_kcal_per_mol": 74.9}
{"bond": "C-C", "radicals_formed": "CC[C](C)C=O + methyl radical, [CH3]", "enthalpy_of_homolysis_kcal_per_mol": 76.6}
{"bond": "C-C", "radicals_formed": "CC[C](C)C + formyl radical, [CH]=O", "enthalpy_of_homolysis_kcal_per_mol": 81.4}
{"bond": "C-H", "radicals_formed": "[CH2]CC(C)(C)C=O + hydrogen atom, [H]", "enthalpy_of_homolysis_kcal_per_mol": 101.1}
{"bond": "C-H", "radicals_formed": "C[CH]C(C)(C)C=O + hydrogen atom, [H]", "enthalpy_of_homolysis_kcal_per_mol": 97.9}
{"bond": "C-H", "radicals_formed": "[CH2]C(C)(C=O)CC + hydrogen atom, [H]", "enthalpy_of_homolysis_kcal_per_mol": 101.5}
{"bond": "C-H", "radicals_formed": "CCC(C)(C)[C]=O + hydrogen atom, [H]", "enthalpy_of_homolysis_kcal_per_mol": 89.0}

**CP(CS)NS(=O)(=O)c1nn[nH]n1**

{"bond": "C-P", "radicals_formed": "methyl radical, [CH3] + O=S(=O)(N[P]CS)c1nn[nH]n1", "enthalpy_of_homolysis_kcal_per_mol": 76.6}
{"bond": "C-P", "radicals_formed": "C[P]NS(=O)(=O)c1nn[nH]n1 + [CH2]S", "enthalpy_of_homolysis_kcal_per_mol": 68.4}
{"bond": "C-S", "radicals_formed": "[CH2]P(C)NS(=O)(=O)c1nn[nH]n1 + sulfanyl radical, [SH]", "enthalpy_of_homolysis_kcal_per_mol": 72.2}
{"bond": "N-P", "radicals_formed": "C[P]CS + [NH]S(=O)(=O)c1nn[nH]n1", "enthalpy_of_homolysis_kcal_per_mol": 88.4}
{"bond": "N-S", "radicals_formed": "CP([NH])CS + O=[S](=O)c1nn[nH]n1", "enthalpy_of_homolysis_kcal_per_mol": 71.1}
{"bond": "C-S", "radicals_formed": "CP(CS)N[S](=O)=O + [c]1nn[nH]n1", "enthalpy_of_homolysis_kcal_per_mol": 86.1}
{"bond": "C-H", "radicals_formed": "[CH2]P(CS)NS(=O)(=O)c1nn[nH]n1 + hydrogen atom, [H]", "enthalpy_of_homolysis_kcal_per_mol": 99.0}
{"bond": "C-H", "radicals_formed": "CP([CH]S)NS(=O)(=O)c1nn[nH]n1 + hydrogen atom, [H]", "enthalpy_of_homolysis_kcal_per_mol": 88.9}
{"bond": "S-H", "radicals_formed": "CP(C[S])NS(=O)(=O)c1nn[nH]n1 + hydrogen atom, [H]", "enthalpy_of_homolysis_kcal_per_mol": 87.5}
{"bond": "N-H", "radicals_formed": "CP(CS)[N]S(=O)(=O)c1nn[nH]n1 + hydrogen atom, [H]", "enthalpy_of_homolysis_kcal_per_mol": 89.0}
{"bond": "N-H", "radicals_formed": "CP(CS)NS(=O)(=O)C1=N[N]N=N1 + hydrogen atom, [H]", "enthalpy_of_homolysis_kcal_per_mol": 114.3}